Bond strengths (calculated, gas phase, 298.15 K, ±2 kJ/mol)

C=Cc1coc(C(C)(C)C)n1

bond: radicals formed | bond dissociation enthalpy (kJ/mol)
C-C: vinyl radical, [CH]=C + CC(C)(C)c1n[c]co1 | 520.1
C-C: C=Cc1co[c]n1 + tert-butyl radical, C[C](C)C | 460.5
C-C: C=Cc1coc([C](C)C)n1 + methyl radical, [CH3] | 319.5
C-H: [CH]=Cc1coc(C(C)(C)C)n1 + hydrogen atom, [H] | 471.8
C-H: C=[C]c1coc(C(C)(C)C)n1 + hydrogen atom, [H] | 447.7
C-H: C=Cc1[c]oc(C(C)(C)C)n1 + hydrogen atom, [H] | 505.5
C-H: [CH2]C(C)(C)c1nc(C=C)co1 + hydrogen atom, [H] | 430.2

C=Cc1coc(C(N)=O)n1

C-C: vinyl radical, [CH]=C + NC(=O)c1n[c]co1 | 521.1
C-C: C=Cc1co[c]n1 + N[C]=O | 447.9
C-N: C=Cc1coc([C]=O)n1 + amino radical, [NH2] | 433.8
C-H: [CH]=Cc1coc(C(N)=O)n1 + hydrogen atom, [H] | 472.6
C-H: C=[C]c1coc(C(N)=O)n1 + hydrogen atom, [H] | 449.8
C-H: C=Cc1[c]oc(C(N)=O)n1 + hydrogen atom, [H] | 509.0
N-H: C=Cc1coc(C([NH])=O)n1 + hydrogen atom, [H] | 484.5